**Bond strengths (calculated, isolated molecules, 298.15 K, from a machine-learned potential, ±2 kJ/mol)**

NC(=O)c1nccc(Cc2ccccc2)n1:

bond	radicals formed	bond dissociation enthalpy (kJ/mol)
C-N	amino radical, [NH2] + O=[C]c1nccc(Cc2ccccc2)n1	428.5
C-C	N[C]=O + [c]1nccc(Cc2ccccc2)n1	404.4
C-C	NC(=O)c1n[c]ccn1 + benzyl radical, [CH2]c1ccccc1	369.4
C-C	[CH2]c1ccnc(C(N)=O)n1 + phenyl radical, [c]1ccccc1	391.1
N-H	[NH]C(=O)c1nccc(Cc2ccccc2)n1 + hydrogen atom, [H]	482.8
C-H	NC(=O)c1n[c]cc(Cc2ccccc2)n1 + hydrogen atom, [H]	448.8
C-H	NC(=O)c1nc[c]c(Cc2ccccc2)n1 + hydrogen atom, [H]	479.2
C-H	NC(=O)c1nccc([CH]c2ccccc2)n1 + hydrogen atom, [H]	349.5
C-H	NC(=O)c1nccc(Cc2[c]cccc2)n1 + hydrogen atom, [H]	470.2
C-H	NC(=O)c1nccc(Cc2c[c]ccc2)n1 + hydrogen atom, [H]	471.0
C-H	NC(=O)c1nccc(Cc2cc[c]cc2)n1 + hydrogen atom, [H]	472.4

NC(=O)c1nccc([N+](=O)[O-])n1:

bond	radicals formed	bond dissociation enthalpy (kJ/mol)
C-N	amino radical, [NH2] + O=[C]c1nccc([N+](=O)[O-])n1	431.9
C-C	N[C]=O + O=[N+]([O-])c1ccn[c]n1	407.6
N-H	[NH]C(=O)c1nccc([N+](=O)[O-])n1 + hydrogen atom, [H]	488.6
C-H	NC(=O)c1n[c]cc([N+](=O)[O-])n1 + hydrogen atom, [H]	452.8
C-H	NC(=O)c1nc[c]c([N+](=O)[O-])n1 + hydrogen atom, [H]	491.0
C-N	NC(=O)c1n[c]ccn1 + O=[N+][O-]	264.2